**Bonds broken and formed, calculated (gas phase, 298.15 K, bond dissociation enthalpies in kcal/mol, ±0.5 kcal/mol)**

FC(F)(F)CN=CCS + Cl -> FC(F)(F)CCl + N=CCS
Broken: C-N in FC(F)(F)CN=CCS 77.1, Cl-H in Cl 103.0
Formed: C-Cl in FC(F)(F)CCl 82.6, N-H in N=CCS 90.8
ΔH = 180.1 - 173.4 = 6.7 kcal/mol

FCC=NCBr + CCl -> CBr + FCC=NCCl
Broken: Br-C in FCC=NCBr 57.0, C-Cl in CCl 83.6
Formed: Br-C in CBr 70.2, C-Cl in FCC=NCCl 70.7
ΔH = 140.6 - 140.9 = -0.3 kcal/mol